## Computed proton affinities (gas phase, 298.15 K, from a machine-learned potential, ±2 kJ/mol)

### CC(C=O)c1ccc(C(F)(F)F)cc1

| ion formed | atom | proton affinity (kJ/mol) |
| --- | --- | --- |
| CC(C=[OH+])c1ccc(C(F)(F)F)cc1 | O | 796 |

### CN=CCc1cccs1

| ion formed | atom | proton affinity (kJ/mol) |
| --- | --- | --- |
| C[NH+]=CCc1cccs1 | N | 953 |

### CSc1ccc(CO)cn1

| ion formed | atom | proton affinity (kJ/mol) |
| --- | --- | --- |
| CSc1ccc(CO)c[nH+]1 | N | 952 |
| C[SH+]c1ccc(CO)cn1 | S | 844 |

### COC(=O)C(C)CCCO

| ion formed | atom | proton affinity (kJ/mol) |
| --- | --- | --- |
| COC(=[OH+])C(C)CCCO | O | 900 |
| C[OH+]C(=O)C(C)CCCO | O | 844 |

### ONc1ccncn1

| ion formed | atom | proton affinity (kJ/mol) |
| --- | --- | --- |
| ONc1cc[nH+]cn1 | N | 939 |
| ONc1ccnc[nH+]1 | N | 910 |
| O[NH2+]c1ccncn1 | N | 823 |

### O=C(Nc1cccs1)N(c1ncc(S)c2c(Br)n[nH]c12)C(F)F

| ion formed | atom | proton affinity (kJ/mol) |
| --- | --- | --- |
| O=C(Nc1cccs1)N(c1[nH+]cc(S)c2c(Br)n[nH]c12)C(F)F | N | 917 |
| O=C(Nc1cccs1)N(c1ncc(S)c2c(Br)[nH+][nH]c12)C(F)F | N | 885 |
| [OH+]=C(Nc1cccs1)N(c1ncc(S)c2c(Br)n[nH]c12)C(F)F | O | 882 |
| O=C(Nc1cccs1)N(c1ncc([SH2+])c2c(Br)n[nH]c12)C(F)F | S | 787 |

### CCC1CCCC(C(F)(F)F)O1

| ion formed | atom | proton affinity (kJ/mol) |
| --- | --- | --- |
| CCC1CCCC(C(F)(F)F)[OH+]1 | O | 804 |

### C=CC(SC=CN(C)C)C(=O)OC

| ion formed | atom | proton affinity (kJ/mol) |
| --- | --- | --- |
| C=CC(SC=C[NH+](C)C)C(=O)OC | N | 933 |
| C=CC([SH+]C=CN(C)C)C(=O)OC | S | 908 |

### C=Cc1ccc(C(=O)O)o1

| ion formed | atom | proton affinity (kJ/mol) |
| --- | --- | --- |
| C=Cc1ccc(C(O)=[OH+])o1 | O | 850 |

### NC(=O)c1cc(Cc2ccccc2)[nH]n1

| ion formed | atom | proton affinity (kJ/mol) |
| --- | --- | --- |
| NC(=[OH+])c1cc(Cc2ccccc2)[nH]n1 | O | 923 |
| NC(=O)c1cc(Cc2ccccc2)[nH][nH+]1 | N | 919 |

### CC(=O)Oc1cc(-c2ccccc2)c(CO)o1

| ion formed | atom | proton affinity (kJ/mol) |
| --- | --- | --- |
| CC(=[OH+])Oc1cc(-c2ccccc2)c(CO)o1 | O | 831 |